Calculated reaction energies (gas phase, 298.15 K, ±0.8 kcal/mol)

reaction,reaction enthalpy (kcal/mol)
CCC1COC(ON=O)C1 + O = CCC1COC(O)C1 + O=NO,3.5
CCC1COC(ON=O)C1 + ClCl = CCC1CC(ON=O)OC1Cl + Cl,-33.5
CCC1COC(ON=O)C1 + ClCl = CC(Cl)C1COC(ON=O)C1 + Cl,-31.4
CCC1COC(ON=O)C1 + C = CC + CC1COC(ON=O)C1,2.7
O=C1NCC1c1ccncc1 + ClCl = O=C1NCC1(Cl)c1ccncc1 + Cl,-27.0
O=C1NCC1c1ccncc1 + ClCl = O=C1NCC1c1ccncc1Cl + Cl,-29.9
O=C1NCC1c1ccncc1 + O[N+](=O)[O-] = O=C1NCC1c1ccnc([N+](=O)[O-])c1 + O,-29.1
O=C1NCC1c1ccncc1 + O[N+](=O)[O-] = O=C1NCC1c1ccncc1[N+](=O)[O-] + O,-27.8
Cc1cccc2ccc(CO)cc12 + ClCl = Cc1c(Cl)ccc2ccc(CO)cc12 + Cl,-28.4
Cc1cccc2ccc(CO)cc12 + O[N+](=O)[O-] = Cc1ccc([N+](=O)[O-])c2ccc(CO)cc12 + O,-27.0
Cc1cccc2ccc(CO)cc12 + ClCl = OCc1ccc2cccc(CCl)c2c1 + Cl,-26.2
Cc1cccc2ccc(CO)cc12 + ClCl = Cc1cccc2ccc(C(O)Cl)cc12 + Cl,-32.9
N#CN1CCC(Br)CC1=O + ClCl = N#CN1CCC(Cl)(Br)CC1=O + Cl,-26.7
N#CN1CCC(Br)CC1=O + N = N#CN1CCC(N)CC1=O + Br,2.8
N#CN1CCC(Br)CC1=O + O = NC(=O)N1CCC(Br)CC1=O,-35.9
N#CN1CCC(Br)CC1=O + Cl = N#CN1CCC(Cl)CC1=O + Br,1.8
O=[N+]([O-])C(Br)Cc1ccc(C(F)(F)F)cc1 + C = CC(Br)[N+](=O)[O-] + Cc1ccc(C(F)(F)F)cc1,2.2
O=[N+]([O-])C(Br)Cc1ccc(C(F)(F)F)cc1 + N = NC(Cc1ccc(C(F)(F)F)cc1)[N+](=O)[O-] + Br,-6.7
O=[N+]([O-])C(Br)Cc1ccc(C(F)(F)F)cc1 + ClCl = O=[N+]([O-])C(Cl)(Br)Cc1ccc(C(F)(F)F)cc1 + Cl,-21.7
O=[N+]([O-])C(Br)Cc1ccc(C(F)(F)F)cc1 + O[N+](=O)[O-] = O=[N+]([O-])c1cc(CC(Br)[N+](=O)[O-])ccc1C(F)(F)F + O,-21.2
O=C(O)c1ccc2c(Br)c[nH]c2c1 + O[N+](=O)[O-] = O=C(O)c1ccc2c(Br)c[nH]c2c1[N+](=O)[O-] + O,-24.0
O=C(O)c1ccc2c(Br)c[nH]c2c1 + ClCl = O=C(O)c1cc(Cl)c2c(Br)c[nH]c2c1 + Cl,-26.7
O=C(O)c1ccc2c(Br)c[nH]c2c1 + Cl = O=C(O)c1ccc2c(Cl)c[nH]c2c1 + Br,1.7
O=C(O)c1ccc2c(Br)c[nH]c2c1 = Brc1c[nH]c2ccccc12 + O=C=O,-3.1